Tautomeric equilibria, computed (gas phase, 298.15 K, ±0.9 kcal/mol)

tautomer A: tautomer B, ΔH (A to B) (kcal/mol), ΔG (A to B) (kcal/mol)
- Cc1cc(Br)nnc1CC(=O)c1cccc(C(C)(C)C)c1: CC1=CC(Br)=NNC1=CC(=O)c1cccc(C(C)(C)C)c1, 0.7, 1.1
- Cc1cc(Br)nnc1CC(=O)c1cccc(C(C)(C)C)c1: Cc1cc(Br)nnc1C=C(O)c1cccc(C(C)(C)C)c1, 0.0, 0.3